Computed dissociation curves of O=C[O-] and C=C, O···C (gas phase, molecules kept rigid in the shapes that they have in contact, zero with the same shapes far apart, ±0.1 kcal/mol)

| distance (Å) | energy (kcal/mol) |
| --- | --- |
| 2.89 | -3.7 |
| 3.09 | -6.6 |
| 3.29 | -7.2 |
| 3.49 | -6.9 |
| 3.69 | -6.2 |
| 3.99 | -4.9 |
| 4.29 | -3.9 |
| 4.79 | -2.6 |
| 5.29 | -1.7 |
| 6.29 | -0.9 |
| 7.29 | -0.5 |
| 9.29 | -0.2 |